# Geometry, calculated (gas phase, Å, at the energy minimum)

## C=C/C=C(/C(N)=O)S(C)(=O)=O, C6H9NO3S

20
C=C/C=C(/C(N)=O)S(C)(=O)=O
H 2.10 -0.91 1.53
H -1.16 1.70 -3.95
H 2.56 -0.17 -0.04
O -1.34 -2.36 0.33
S 0.75 0.93 0.98
C 2.25 0.02 0.99
C -0.38 -0.19 0.21
C -0.88 -0.03 -1.03
O 0.93 2.08 0.15
C -0.68 1.02 -2.01
C -0.82 -1.45 0.94
H -0.95 -2.30 2.75
H -0.04 1.85 -1.77
H -0.35 -0.66 2.78
H 2.98 0.65 1.49
O 0.34 1.12 2.34
N -0.56 -1.51 2.27
H -1.54 -0.84 -1.34
H -1.94 0.10 -3.44
C -1.29 0.94 -3.20

Rotational constants (GHz): 1.161, 0.908, 0.580

## C=Cc1cccc(/C=C/CC=O)c1, C12H12O

25
C=Cc1cccc(/C=C/CC=O)c1
H 1.83 -3.53 -0.09
H -1.23 -2.28 -2.00
C 2.15 -1.75 1.05
C -2.44 3.88 0.44
C 1.72 -0.45 1.32
C -0.02 -3.98 -2.08
H -0.95 1.85 -0.77
C 0.22 1.47 0.93
O -3.24 3.08 0.03
H 2.23 0.14 2.07
H 0.85 -4.52 -1.74
H -0.61 3.90 1.52
C -0.34 -2.77 -1.61
H -0.89 -0.31 -0.83
H -2.76 4.88 0.79
C 0.64 0.09 0.63
H -0.49 4.36 -0.15
H 0.61 1.89 1.85
C -0.02 -0.70 -0.31
C 0.40 -2.00 -0.60
C -0.95 3.63 0.52
H 2.99 -2.16 1.59
C 1.50 -2.52 0.10
C -0.56 2.23 0.16
H -0.64 -4.45 -2.83

Rotational constants (GHz): 1.484, 0.358, 0.294

## C=Cc1cccc(/C=C\CC=O)c1, C12H12O

25
C=Cc1cccc(/C=C\CC=O)c1
C -0.47 -1.19 0.42
H 1.04 2.08 -1.59
H 1.84 -3.68 0.52
C 1.40 -2.73 0.27
C -1.60 1.58 1.40
H -0.43 -3.14 1.33
O -1.23 2.85 -0.61
H 2.58 2.23 -2.58
H -0.52 1.46 1.40
H -1.90 2.11 2.31
C -1.82 -0.91 0.93
H -0.22 0.64 -0.68
C 0.12 -2.42 0.73
C 1.53 -0.58 -0.84
H -2.46 -1.78 1.02
C 1.94 1.62 -1.96
H -3.35 0.26 1.69
C 0.24 -0.29 -0.38
H 3.22 -0.03 -2.07
C 2.10 -1.81 -0.50
C -2.00 2.45 0.23
H 3.09 -2.05 -0.86
H -3.07 2.69 0.16
C 2.29 0.36 -1.67
C -2.32 0.26 1.34

Rotational constants (GHz): 1.032, 0.668, 0.418

## CCO[C@]1(OC[C@H]2CNCS2)CCS[C@@H]2C[C@@H]21, C12H21NO2S2

38
CCO[C@]1(OC[C@H]2CNCS2)CCS[C@@H]2C[C@@H]21
H -2.28 -1.65 -2.89
O 0.39 -0.33 -2.00
S 3.00 0.96 2.46
H -0.54 -2.64 -1.65
C 2.26 1.11 4.15
O -0.19 0.14 0.20
H 2.50 1.02 -2.82
H -0.55 1.19 -3.04
H 1.85 -0.10 -0.06
C 1.58 1.18 -3.38
H 1.10 2.73 3.86
N 0.98 1.74 4.02
H 0.41 1.70 -1.64
C 1.10 -0.06 0.74
C -0.36 -2.11 -0.72
C -3.13 -1.02 -0.96
C -2.71 -0.80 -2.39
H -2.06 0.88 -1.12
H -1.08 -3.62 0.65
H 2.15 0.12 4.58
H 0.68 -2.30 -0.44
H -0.54 1.70 2.57
C 0.38 1.01 -2.48
C 0.35 1.15 2.84
H 1.15 -0.99 1.31
H 1.33 2.03 1.11
C -0.51 -0.62 -0.96
H 1.60 2.19 -3.79
S -3.01 -2.64 -0.22
H 1.54 0.47 -4.20
H -1.23 -1.97 1.26
H -3.99 -0.46 -0.61
C -1.92 -0.18 -1.28
H 0.06 0.13 3.09
H 2.93 1.70 4.78
C -1.30 -2.60 0.37
H -3.31 -0.15 -3.01
C 1.36 1.10 1.68

Rotational constants (GHz): 0.551, 0.228, 0.183